## Tautomers, calculated (isolated molecules, 298.15 K, ±4 kJ/mol)

tautomer A: tautomer B | ΔH (A to B) (kJ/mol) | ΔG (A to B) (kJ/mol)
- O=C(Nc1cccc2c1SCCCC2)c1cnnc(Cl)n1: OC(=Nc1cccc2c1SCCCC2)c1cnnc(Cl)n1 | 65 | 65